# Electron affinities of radicals (computed, isolated molecules, 298.15 K, ±0.02 eV)

{"radical": "CS[CH]C(=O)c1cccc(C(C)(C)C)c1", "anion": "CS[CH-]C(=O)c1cccc(C(C)(C)C)c1", "electron_affinity_ev": 2.008}
{"radical": "CC(=O)CC(C)OC(=O)[CH]Cl", "anion": "CC(=O)CC(C)OC(=O)[CH-]Cl", "electron_affinity_ev": 2.189}
{"radical": "[CH2]C(=O)CC(C)OC(=O)CCl", "anion": "[CH2-]C(=O)CC(C)OC(=O)CCl", "electron_affinity_ev": 2.256}
{"radical": "NC(C=O)C(=O)O[CH]C(=O)O", "anion": "NC(C=O)C(=O)O[CH-]C(=O)O", "electron_affinity_ev": 2.352}
{"radical": "CC(=O)[CH]C(C)OC(=O)CCl", "anion": "CC(=O)[CH-]C(C)OC(=O)CCl", "electron_affinity_ev": 2.511}
{"radical": "N[C](C=O)C(=O)OCC(=O)O", "anion": "N[C-](C=O)C(=O)OCC(=O)O", "electron_affinity_ev": 2.588}
{"radical": "[O]CCNC(=O)c1cccc(C2CC2)c1", "anion": "O=C(NCC[O-])c1cccc(C2CC2)c1", "electron_affinity_ev": 2.660}
{"radical": "C#CC([S])NC(=O)c1ccccc1", "anion": "C#CC([S-])NC(=O)c1ccccc1", "electron_affinity_ev": 2.807}
{"radical": "O=C([N]CCO)c1cccc(C2CC2)c1", "anion": "O=C([N-]CCO)c1cccc(C2CC2)c1", "electron_affinity_ev": 3.258}
{"radical": "C#CC(S)[N]C(=O)c1ccccc1", "anion": "C#CC(S)[N-]C(=O)c1ccccc1", "electron_affinity_ev": 3.477}
{"radical": "[C]#CC(S)NC(=O)c1ccccc1", "anion": "[C-]#CC(S)NC(=O)c1ccccc1", "electron_affinity_ev": 3.653}
{"radical": "NC(C=O)C(=O)OCC([O])=O", "anion": "NC(C=O)C(=O)OCC(=O)[O-]", "electron_affinity_ev": 4.274}